Effects of one substituent (computed, isolated molecules, 298.15 K, ±0.5 kcal/mol)

**Bond dissociation enthalpy**

substituent      molecule               product                       bond dissociation enthalpy (kcal/mol)
isopropyl        CC(C)C(C)(C)CF         C[C](CF)C(C)C + [CH3]         85.6
methyl           CC(C)(C)CF             [CH3] + C[C](C)CF             88.0
trifluoromethyl  CC(C)(CF)C(F)(F)F      [CH3] + C[C](CF)C(F)(F)F      90.7
ethynyl          C#CC(C)(C)CF           C#C[C](C)CF + [CH3]           78.4
aminomethyl      CC(C)(CN)CF            [CH3] + C[C](CN)CF            88.5
cyano            CC(C)(C#N)CF           [CH3] + C[C](C#N)CF           81.9
benzyl           CC(C)(CF)Cc1ccccc1     [CH3] + C[C](CF)Cc1ccccc1     88.6
methylsulfonyl   CC(C)(CF)S(C)(=O)=O    [CH3] + C[C](CF)S(C)(=O)=O    89.8
amino            CC(C)(N)CF             [CH3] + C[C](N)CF             82.4
methylthio       CSC(C)(C)CF            CS[C](C)CF + [CH3]            82.4
nitro            CC(C)(CF)[N+](=O)[O-]  [CH3] + C[C](CF)[N+](=O)[O-]  86.2
acetamido        CC(=O)NC(C)(C)CF       C[C](CF)NC(C)=O + [CH3]       85.0

**Deprotonation enthalpy**

substituent     molecule                 product                     deprotonation enthalpy (kcal/mol)
cyano           CCCNC(=O)C(N)C#N         CCCNC(=O)[C-](N)C#N         346.4
acetamido       CCCNC(=O)C(N)NC(C)=O     CCCNC(=O)[C-](N)NC(C)=O     369.9
aminomethyl     CCCNC(=O)C(N)CN          CCCNC(=O)[C-](N)CN          376.8
vinyl           C=CC(N)C(=O)NCCC         C=C[C-](N)C(=O)NCCC         358.2
methyl          CCCNC(=O)C(C)N           CCCNC(=O)[C-](C)N           378.2
methylsulfonyl  CCCNC(=O)C(N)S(C)(=O)=O  CCCNC(=O)[C-](N)S(C)(=O)=O  348.5
2-oxopropyl     CCCNC(=O)C(N)CC(C)=O     CCCNC(=O)[C-](N)CC(C)=O     367.7
H               CCCNC(=O)CN              CCCNC(=O)[CH-]N             378.6
acetyl          CCCNC(=O)C(N)C(C)=O      CCCNC(=O)[C-](N)C(C)=O      344.3
isopropyl       CCCNC(=O)C(N)C(C)C       CCCNC(=O)[C-](N)C(C)C       377.2
formyl          CCCNC(=O)C(N)C=O         CCCNC(=O)[C-](N)C=O         340.8
cyclobutyl      CCCNC(=O)C(N)C1CCC1      CCCNC(=O)[C-](N)C1CCC1      374.4

**Hydrogenation of the C=N bond with [H][H]**

substituent        molecule             product             reaction enthalpy (kcal/mol)
4-aminophenyl      Nc1ccc(C2C=N2)cc1    Nc1ccc(C2CN2)cc1    -33.9
carboxymethyl      O=C(O)CC1C=N1        O=C(O)CC1CN1        -36.3
mercapto           SC1C=N1              SC1CN1              -35.5
aminomethyl        NCC1C=N1             NCC1CN1             -35.1
2-hydroxyethyl     OCCC1C=N1            OCCC1CN1            -36.3
2-thienyl          C1=NC1c1cccs1        c1csc(C2CN2)c1      -34.0
nitro              O=[N+]([O-])C1C=N1   O=[N+]([O-])C1CN1   -35.6
methyl             CC1C=N1              CC1CN1              -35.1
trimethylsilyl     C[Si](C)(C)C1C=N1    C[Si](C)(C)C1CN1    -35.1
allyl              C=CCC1C=N1           C=CCC1CN1           -35.5
4-cyanophenyl      N#Cc1ccc(C2C=N2)cc1  N#Cc1ccc(C2CN2)cc1  -34.6
dimethylphosphino  CP(C)C1C=N1          CP(C)C1CN1          -35.8